Calculated torsional profiles (isolated molecules, the rest relaxed at each angle, atoms numbered as in the SMILES, hydrogens last, machine-learned potential, ±0.4 kJ/mol)

CO[SiH2]C(F)F

C1-O2-Si3-C4 angle (degrees): energy (kJ/mol)
0: 10
60: 1
120: 5
180: 4
240: 5
300: 1

C1=CC([C@@H]2CO2)C=CO1

C2-C3-C4-C5 angle (degrees): energy (kJ/mol)
0: 9
60: 14
120: 5
180: 7
240: 6
300: 8

N#CCC(F)(F)F

C2-C3-C4-F5 angle (degrees): energy (kJ/mol)
0: 14
60: 0
120: 14
180: 0
240: 14
300: 0

C=Cc1ccc(C(F)(F)F)cc1

C5-C6-C7-F8 angle (degrees): energy (kJ/mol)
0: 0
60: 0
120: 0
180: 0
240: 0
300: 0